Computed forces (eV/Å, ±0.009) and positions (Å), distorted molecules. Atoms in the order of the SMILES, hydrogens last

C[S@@](=O)[C@H]1CC[C@H](C(=O)O)CC1:

Energy above the relaxed shape: 4.444 eV

26
forces, positions
C 1.466 -0.360 -4.052 1.891 -2.270 -2.155
S 3.510 3.616 -1.357 0.354 -1.409 -2.383
O -3.123 -2.975 -0.126 -0.579 -2.419 -2.708
C -1.501 -5.459 2.091 0.153 -0.682 -0.766
C -5.763 3.048 -3.946 1.201 0.313 -0.420
C 0.339 2.598 6.851 0.868 0.836 0.845
C -1.352 1.033 -3.932 -0.561 1.288 1.044
C 4.165 -1.645 10.616 -0.875 1.833 2.311
O -2.603 0.840 -6.592 -0.223 1.551 3.516
O -2.137 1.064 -3.977 -1.878 2.611 2.457
C 2.906 -0.040 4.358 -1.716 0.251 0.575
C 3.391 1.574 -0.857 -1.378 -0.245 -0.759
H -0.016 0.199 -0.021 2.747 -1.661 -1.894
H -0.865 2.215 2.195 2.163 -2.937 -3.157
H -0.482 -2.134 2.531 1.724 -3.010 -1.484
H -0.533 2.475 -1.743 0.293 -1.668 0.018
H 6.115 -2.766 -0.170 2.075 -0.066 -0.440
H 0.196 -0.523 1.118 1.153 1.087 -1.262
H -1.283 -2.156 -1.320 1.537 1.758 1.272
H 0.780 0.108 -0.975 0.926 0.108 1.703
H -0.467 -0.117 0.001 -0.642 2.155 0.358
H 0.452 -0.064 2.026 -2.163 2.884 3.299
H -0.777 1.086 -2.285 -1.529 -0.557 1.454
H -0.444 0.395 -0.233 -2.697 0.645 0.752
H -0.628 -1.324 -1.240 -2.038 -1.031 -0.946
H -1.348 -0.689 1.039 -1.267 0.543 -1.582

O/C(=C\OC(F)(F)F)Cc1ccccc1:

Energy above the relaxed shape: 6.022 eV

24
forces, positions
O -0.044 -2.086 -1.478 0.938 -1.080 -2.901
C -8.105 -16.031 -4.370 0.632 -0.594 -1.709
C 4.054 17.487 11.062 0.961 0.443 -1.345
O 0.751 0.526 -0.619 1.815 1.253 -2.072
C -0.919 1.801 -2.358 2.181 2.410 -1.504
F 2.214 -1.430 0.641 1.050 3.237 -1.337
F -1.015 -1.719 2.518 2.938 3.119 -2.466
F -0.577 1.006 -0.886 2.845 2.211 -0.368
C 5.845 -1.539 3.943 -0.459 -1.555 -1.033
C -3.286 0.278 -11.794 -0.771 -1.098 0.499
C -3.374 1.990 5.139 -1.857 -0.325 0.510
C 0.079 1.392 -2.237 -2.314 0.114 1.817
C -9.006 5.765 4.497 -1.402 -0.176 2.821
C 4.538 -1.828 7.980 -0.390 -0.922 2.671
C 8.877 -5.713 0.457 -0.088 -1.344 1.511
H 0.759 0.872 -0.625 1.444 -0.469 -3.400
H 0.639 -1.696 -3.744 0.680 0.936 -0.188
H -1.804 2.433 -0.830 0.216 -2.594 -0.842
H -0.899 0.316 -0.658 -1.278 -1.842 -1.631
H -1.007 0.260 -2.533 -2.535 -0.126 -0.226
H 2.089 -1.871 -0.590 -3.238 0.833 2.009
H 1.994 -1.290 -1.617 -1.883 0.263 3.823
H -0.672 0.613 -1.625 0.196 -1.242 3.605
H -1.130 0.463 -0.276 0.859 -1.953 1.443